Conformers of CN[C@H]1CCC[C@@H]2CSCC[C@@]21[Si](C)(C)C (computed, gas phase, atoms numbered as in the SMILES, hydrogens last, ±0.004 eV)

| conformer | shape | ΔE (eV) |
| --- | --- | --- |
| 1 | C1-N2-C3-C4 64°; C11-C12-Si13-C14 83°; N2 on C3 equatorial; C8 on C7 axial; C11 on C12 equatorial; Si13 on C12 axial; C6 on C7 equatorial; Si13 on C12 equatorial; C3 on C12 axial | 0.000 |
| 2 | C1-N2-C3-C4 68°; C11-C12-Si13-C14 38°; N2 on C3 axial; C8 on C7 equatorial; C11 on C12 axial; Si13 on C12 equatorial; C6 on C7 axial; Si13 on C12 axial; C3 on C12 equatorial | 0.019 |
| 3 | C1-N2-C3-C4 79°; C11-C12-Si13-C14 -35°; N2 on C3 equatorial; C8 on C7 axial; C11 on C12 equatorial; Si13 on C12 axial; C6 on C7 equatorial; Si13 on C12 equatorial; C3 on C12 axial | 0.034 |
| 4 | C1-N2-C3-C4 67°; C11-C12-Si13-C14 159°; N2 on C3 axial; C8 on C7 equatorial; C11 on C12 axial; Si13 on C12 equatorial; C6 on C7 axial; Si13 on C12 axial; C3 on C12 equatorial | 0.057 |